Bond strengths (computed, gas phase, 298.15 K, machine-learned potential, ±0.5 kcal/mol):

**O=CC(=O)C=CC(O)c1ccco1**

bond: radicals formed; bond dissociation enthalpy (kcal/mol)
- C-C: [CH]=O (formyl radical) + O=[C]C=CC(O)c1ccco1; 72.8
- C-C: O=[C]C=O + [CH]=CC(O)c1ccco1; 96.8
- C-C: [CH]=CC(=O)C=O + O[CH]c1ccco1; 83.8
- C-O: O=CC(=O)C=C[CH]c1ccco1 + [OH] (hydroxyl radical); 67.2
- C-C: O=CC(=O)C=C[CH]O + [c]1ccco1; 77.5
- C-H: O=[C]C(=O)C=CC(O)c1ccco1 + [H] (hydrogen atom); 87.7
- C-H: O=CC(=O)[C]=CC(O)c1ccco1 + [H] (hydrogen atom); 109.1
- C-H: O=CC(=O)C=[C]C(O)c1ccco1 + [H] (hydrogen atom); 109.5
- C-H: O=CC(=O)C=C[C](O)c1ccco1 + [H] (hydrogen atom); 58.6
- O-H: [O]C(C=CC(=O)C=O)c1ccco1 + [H] (hydrogen atom); 107.9
- C-H: O=CC(=O)C=CC(O)c1[c]cco1 + [H] (hydrogen atom); 120.4
- C-H: O=CC(=O)C=CC(O)c1c[c]co1 + [H] (hydrogen atom); 120.1
- C-H: O=CC(=O)C=CC(O)c1cc[c]o1 + [H] (hydrogen atom); 120.0

**C#CCC=NC(=O)CC(=O)O**

- C-C: [C]#C + [CH2]C=NC(=O)CC(=O)O; 112.6
- C-C: C#C[CH2] + [CH]=NC(=O)CC(=O)O; 81.7
- C-N: C#CCC=[N] + O=[C]CC(=O)O; 78.6
- C-C: C#CCC=N[C]=O + [CH2]C(=O)O; 67.6
- C-C: C#CCC=NC([CH2])=O + O=[C]O; 86.2
- C-O: C#CCC=NC(=O)C[C]=O + [OH] (hydroxyl radical); 109.8
- C-H: [C]#CCC=NC(=O)CC(=O)O + [H] (hydrogen atom); 134.0
- C-H: C#C[CH]C=NC(=O)CC(=O)O + [H] (hydrogen atom); 80.8
- C-H: C#CC[C]=NC(=O)CC(=O)O + [H] (hydrogen atom); 101.6
- C-H: C#CCC=NC(=O)[CH]C(=O)O + [H] (hydrogen atom); 92.8
- O-H: C#CCC=NC(=O)CC([O])=O + [H] (hydrogen atom); 111.2